# Conformers (calculated, gas phase, atoms numbered as in the SMILES, hydrogens last, ±0.1 kcal/mol)

## FC(F)(F)[C@@H]1COCC[C@@H](SCc2nnc[nH]2)OC1

conformer	shape	energy above the lowest (kcal/mol)
1	F1-C2-C5-C6 -60°; C9-C10-S11-C12 -175°; C10-S11-C12-C13 -68°; S11-C12-C13-N14 137°	0.00
2	F1-C2-C5-C6 -60°; C9-C10-S11-C12 50°; C10-S11-C12-C13 54°; S11-C12-C13-N14 -118°	0.67
3	F1-C2-C5-C6 -60°; C9-C10-S11-C12 177°; C10-S11-C12-C13 57°; S11-C12-C13-N14 -114°	0.81
4	F1-C2-C5-C6 180°; C9-C10-S11-C12 -164°; C10-S11-C12-C13 -55°; S11-C12-C13-N14 113°	0.96
5	F1-C2-C5-C6 -61°; C9-C10-S11-C12 -173°; C10-S11-C12-C13 67°; S11-C12-C13-N14 -100°	1.60

## FC(F)(F)[C@@H]1COCC[C@H](SCc2nnc[nH]2)OC1

conformer	shape	energy above the lowest (kcal/mol)
1	F1-C2-C5-C6 -175°; C9-C10-S11-C12 172°; C10-S11-C12-C13 96°; S11-C12-C13-N14 128°; hydrogen bond N17-H···O18 2.02 Å	0.00
2	F1-C2-C5-C6 55°; C9-C10-S11-C12 166°; C10-S11-C12-C13 -58°; S11-C12-C13-N14 113°	0.90
3	F1-C2-C5-C6 -177°; C9-C10-S11-C12 -172°; C10-S11-C12-C13 -52°; S11-C12-C13-N14 -102°; hydrogen bond N17-H···O18 2.10 Å	1.40
4	F1-C2-C5-C6 175°; C9-C10-S11-C12 -65°; C10-S11-C12-C13 80°; S11-C12-C13-N14 -139°	2.00
5	F1-C2-C5-C6 -48°; C9-C10-S11-C12 177°; C10-S11-C12-C13 -68°; S11-C12-C13-N14 106°	3.10

## C=CO[C@@H](C=C)CO

conformer	shape	energy above the lowest (kcal/mol)
1	C1-C2-O3-C4 -2°; C2-O3-C4-C5 77°; O3-C4-C5-C6 -139°; O3-C4-C7-O8 59°; C4-C7-O8-H18 -53°	0.00
2	C1-C2-O3-C4 -174°; C2-O3-C4-C5 73°; O3-C4-C5-C6 -128°; O3-C4-C7-O8 59°; C4-C7-O8-H18 -53°	0.78
3	C1-C2-O3-C4 -6°; C2-O3-C4-C5 83°; O3-C4-C5-C6 1°; O3-C4-C7-O8 -60°; C4-C7-O8-H18 53°	1.41
4	C1-C2-O3-C4 172°; C2-O3-C4-C5 67°; O3-C4-C5-C6 -120°; O3-C4-C7-O8 -60°; C4-C7-O8-H18 56°	1.50
5	C1-C2-O3-C4 1°; C2-O3-C4-C5 158°; O3-C4-C5-C6 -139°; O3-C4-C7-O8 174°; C4-C7-O8-H18 57°	1.73

## C=Cc1cc2ccc(C(C)C)cc2o1

conformer	shape	energy above the lowest (kcal/mol)
1	C1-C2-C3-C4 -180°; C7-C8-C9-C10 62°	0.00
2	C1-C2-C3-C4 -180°; C7-C8-C9-C10 118°	0.05
3	C1-C2-C3-C4 0°; C7-C8-C9-C10 62°	1.68
4	C1-C2-C3-C4 1°; C7-C8-C9-C10 -118°	1.76